A distorted molecule: calculated positions (Å), displacements from the relaxed shape (Å), forces (eV/Å, ±0.009) and work on the way back, half of force times distance (eV); atoms in the order of the SMILES, hydrogens last

CC(=O)O[C@@H](Cl)CCCO

atom x y z dx dy dz Fx Fy Fz work
C1 1.500 2.627 2.286 0.028 -0.011 -0.026 0.802 -0.356 2.087 0.014
C2 0.536 1.379 1.909 -0.034 -0.130 -0.017 13.241 17.436 -12.541 1.252
O3 -0.010 0.826 2.586 0.023 0.035 -0.089 -12.372 -14.125 14.611 1.040
O4 0.426 1.562 0.555 -0.089 0.169 -0.014 0.631 -3.439 -3.155 0.297
C5 -0.120 0.389 -0.095 0.233 -0.015 -0.162 -6.732 2.938 13.451 1.896
Cl6 -2.077 1.062 -0.059 -0.061 -0.015 -0.040 0.568 -0.435 -0.389 0.006
C7 0.133 -0.006 -1.289 -0.010 -0.008 0.010 1.779 -2.668 -6.743 0.032
C8 -0.658 -1.157 -1.856 0.058 -0.105 0.132 -1.930 2.785 -8.121 0.738
C9 -0.995 -2.329 -1.117 -0.015 -0.056 0.015 1.387 -5.967 -1.497 -0.145
O10 0.244 -3.017 -0.579 -0.030 -0.246 0.099 2.288 30.277 -28.203 5.154
H11 2.528 2.475 1.882 0.092 -0.051 0.060 -1.033 0.623 -0.230 0.070
H12 1.677 2.781 3.388 0.087 0.127 -0.001 -0.177 -1.470 -0.509 0.101
H13 1.063 3.640 2.235 0.030 0.066 0.264 -0.006 -0.585 -1.676 0.241
H14 -0.428 -0.382 0.760 -0.018 0.041 -0.006 1.397 1.347 -2.011 -0.021
H15 0.394 0.868 -1.801 0.182 -0.028 0.117 -0.391 1.016 -2.248 0.181
H16 1.053 -0.467 -1.206 -0.099 -0.081 -0.053 2.738 -1.123 0.318 0.098
H17 -1.879 -0.654 -2.506 -0.204 -0.030 -0.228 3.293 -1.453 2.473 0.596
H18 -0.184 -1.450 -2.921 0.022 -0.088 -0.020 -0.534 0.616 2.534 0.058
H19 -1.531 -3.194 -1.861 -0.027 -0.167 -0.138 1.150 2.714 2.176 0.392
H20 -1.588 -2.003 -0.365 0.031 0.007 -0.081 -2.140 0.058 2.750 0.144
H21 0.197 -3.517 -0.104 0.083 0.019 0.019 -3.958 -28.184 26.921 0.176

Sum of the work: 12.321 eV. Energy above the relaxed shape: 11.103 eV